Bonds broken and formed (computed, gas phase, 298.15 K, bond dissociation enthalpies in kcal/mol, from a machine-learned potential, ±0.5 kcal/mol)

C#Cc1ccc(C(C)C)cn1 + Br (hydrogen bromide) → C#Cc1ccc(C(C)Br)cn1 + C (methane)
Broken: C-C in C#Cc1ccc(C(C)C)cn1 75.7, Br-H in Br (hydrogen bromide) 87.2
Formed: C-Br in C#Cc1ccc(C(C)Br)cn1 57.1, C-H in C (methane) 104.7
ΔH = 162.9 - 161.8 = 1.1 kcal/mol

C#Cc1ccc(C)cn1 + OO (hydrogen peroxide) → C#CO (hydroxyacetylene) + Cc1ccc(O)nc1
Broken: C-C in C#Cc1ccc(C)cn1 133.3, O-O in OO (hydrogen peroxide) 50.1
Formed: C-O in C#CO (hydroxyacetylene) 122.4, C-O in Cc1ccc(O)nc1 114.7
ΔH = 183.4 - 237.1 = -53.7 kcal/mol

C#Cc1ccc(CN)cn1 + S (hydrogen sulfide) → NS + C#Cc1ccc(C)cn1
Broken: N-C in C#Cc1ccc(CN)cn1 72.5, S-H in S (hydrogen sulfide) 90.9
Formed: N-S in NS 66.6, C-H in C#Cc1ccc(C)cn1 88.8
ΔH = 163.4 - 155.4 = 8.0 kcal/mol